# Electron affinities of radicals, computed (gas phase, 298.15 K, ±0.02 eV)

radical: anion | electron affinity (eV)
- [O]Cc1ccc2c(S)c[nH]c2c1: [O-]Cc1ccc2c(S)c[nH]c2c1 | 2.229
- OCc1ccc2c([S])c[nH]c2c1: OCc1ccc2c([S-])c[nH]c2c1 | 2.061
- OCc1ccc2c(c1)[N]C=C2S: OCc1ccc2c(S)c[n-]c2c1 | 2.697